# Computed vibrations (gas phase, harmonic)

## CO[C@]1(C)CC[C@](N)(F)CC[C@]1(C)Br, C10H19BrFNO

Frequencies (harmonic, cm-1): 47, 82, 87, 148, 164, 186, 205, 220, 250, 260, 278, 300, 313, 328, 347, 362, 379, 388, 403, 432, 444, 481, 493, 520, 548, 584, 627, 695, 751, 823, 839, 854, 894, 910, 923, 958, 979, 1007, 1043, 1075, 1082, 1109, 1114, 1126, 1149, 1165, 1176, 1182, 1208, 1219, 1246, 1264, 1276, 1291, 1350, 1363, 1372, 1385, 1409, 1417, 1418, 1430, 1474, 1483, 1484, 1487, 1496, 1502, 1506, 1513, 1514, 1518, 1528, 1671, 3014, 3046, 3049, 3053, 3059, 3061, 3068, 3078, 3094, 3111, 3118, 3122, 3126, 3128, 3135, 3142, 3149, 3510, 3600
Zero-point energy: 755.0 kJ/mol
Entropy at 298.15 K (vibrations below 60 cm^-1 counted as 60): 506.0 J/(mol K)
Rotational constants (GHz): 0.811, 0.364, 0.318

## CO[C@]1(C)CC[C@](N)(F)CC[C@@]1(C)Br, C10H19BrFNO

Frequencies (harmonic, cm-1): 57, 73, 108, 150, 153, 173, 182, 238, 250, 260, 276, 297, 308, 317, 330, 348, 375, 386, 388, 418, 460, 483, 488, 512, 565, 592, 614, 690, 749, 807, 828, 854, 889, 914, 928, 961, 982, 1014, 1055, 1078, 1081, 1104, 1122, 1132, 1137, 1154, 1182, 1186, 1209, 1223, 1236, 1243, 1281, 1296, 1344, 1368, 1381, 1395, 1408, 1416, 1419, 1433, 1473, 1476, 1485, 1490, 1496, 1497, 1503, 1506, 1513, 1517, 1526, 1671, 3019, 3044, 3049, 3056, 3058, 3060, 3062, 3084, 3092, 3094, 3119, 3123, 3132, 3135, 3137, 3148, 3156, 3514, 3605
Zero-point energy: 754.5 kJ/mol
Entropy at 298.15 K (vibrations below 60 cm^-1 counted as 60): 507.9 J/(mol K)
Rotational constants (GHz): 0.647, 0.454, 0.338

## CO[C@]1(C)CC[C@@](N)(F)CC[C@@]1(C)Br, C10H19BrFNO

Frequencies (harmonic, cm-1): 60, 68, 112, 151, 153, 171, 184, 236, 248, 260, 274, 296, 312, 320, 331, 349, 363, 389, 399, 414, 460, 479, 486, 516, 566, 595, 611, 687, 749, 817, 831, 845, 890, 910, 932, 961, 984, 1016, 1054, 1067, 1094, 1107, 1113, 1132, 1138, 1164, 1178, 1183, 1203, 1222, 1236, 1264, 1273, 1290, 1343, 1369, 1382, 1393, 1407, 1416, 1421, 1432, 1472, 1476, 1485, 1488, 1495, 1500, 1502, 1505, 1514, 1518, 1526, 1671, 3019, 3044, 3050, 3056, 3058, 3060, 3063, 3084, 3093, 3094, 3119, 3125, 3131, 3136, 3138, 3149, 3157, 3514, 3604
Zero-point energy: 754.6 kJ/mol
Entropy at 298.15 K (vibrations below 60 cm^-1 counted as 60): 508.0 J/(mol K)
Rotational constants (GHz): 0.644, 0.456, 0.339

## ONc1cnn[nH]1, C2H4N4O

Frequencies (harmonic, cm-1): 48, 220, 291, 394, 485, 574, 664, 715, 719, 800, 894, 990, 1032, 1061, 1074, 1126, 1248, 1332, 1374, 1398, 1426, 1532, 1630, 3283, 3521, 3679, 3823
Zero-point energy: 211.3 kJ/mol
Entropy at 298.15 K (vibrations below 60 cm^-1 counted as 60): 328.2 J/(mol K)
Rotational constants (GHz): 7.937, 2.093, 1.678